**Bond strengths of O=C(O)N1CCC(CO)C1 (calculated, isolated molecules, 298.15 K, ±0.02 eV)**

bond	radicals formed	bond dissociation enthalpy (eV)
C-C	O=C(O)N1C[CH]CC1 + [CH2]O	3.712
C-H	O=C(O)N1[CH]C(CO)CC1 + hydrogen atom ([H])	3.981
C-H	O=C(O)N1[CH]CC(CO)C1 + hydrogen atom ([H])	4.011
C-O	[CH2]C1CCN(C(=O)O)C1 + hydroxyl radical ([OH])	4.077
C-H	O=C(O)N1CCC([CH]O)C1 + hydrogen atom ([H])	4.119
C-N	O=[C]O + OCC1CC[N]C1	4.180
C-H	O=C(O)N1CC[C](CO)C1 + hydrogen atom ([H])	4.252
C-H	O=C(O)N1C[CH]C(CO)C1 + hydrogen atom ([H])	4.299
O-H	[O]CC1CCN(C(=O)O)C1 + hydrogen atom ([H])	4.560
C-O	O=[C]N1CCC(CO)C1 + hydroxyl radical ([OH])	4.721
O-H	[O]C(=O)N1CCC(CO)C1 + hydrogen atom ([H])	4.723